Electron affinities of radicals, calculated (gas phase, 298.15 K, ±0.02 eV):

radical	anion	electron affinity (eV)
COc1ccnc([S])c1	COc1ccnc([S-])c1	2.614
[CH2]S(=O)(=O)c1cc(C(F)(F)F)ccn1	[CH2-]S(=O)(=O)c1cc(C(F)(F)F)ccn1	2.678